**Binding of pairs of molecules (calculated, isolated molecules, best geometry found, against the relaxed molecules far apart, machine-learned potential, ±0.1 kcal/mol)**

{"pair": "NC/C=N/CCl with COC=O", "binding_energy_kcal_per_mol": 5.6, "closest_contact": "H···O 2.56 Å"}
{"pair": "F with CS(C)=O", "binding_energy_kcal_per_mol": 13.9, "closest_contact": "H···O 1.60 Å"}

21
NC/C=N/CCl and COC=O, binding energy 5.6 kcal/mol
N 0.805 -1.795 -2.402
C 1.219 -1.785 -1.014
C 1.343 -0.442 -0.354
N 1.102 0.633 -0.988
C 1.262 1.849 -0.238
Cl -0.258 2.793 -0.299
H -0.083 -1.317 -2.484
H 1.449 -1.231 -2.942
H 0.515 -2.377 -0.423
H 2.178 -2.300 -0.918
H 1.629 -0.437 0.702
H 1.479 1.690 0.818
H 2.017 2.472 -0.706
C -2.308 -0.220 0.643
O -2.421 0.753 1.692
C -1.307 0.957 2.385
O -0.265 0.377 2.225
H -1.610 0.134 -0.111
H -1.964 -1.169 1.048
H -3.304 -0.318 0.229
H -1.477 1.732 3.136

12
F and CS(C)=O, binding energy 13.9 kcal/mol
F -1.129 -0.344 -2.154
H -1.031 -0.952 -1.427
C -0.834 0.768 0.937
S 0.098 -0.758 0.856
C 1.460 -0.130 -0.122
O -0.677 -1.672 -0.046
H -1.754 0.549 1.472
H -0.253 1.509 1.482
H -1.052 1.098 -0.077
H 1.066 0.281 -1.049
H 2.114 -0.973 -0.328
H 1.993 0.623 0.456